# Conformers (calculated, gas phase, atoms numbered as in the SMILES, hydrogens last, from a machine-learned potential, ±0.1 kcal/mol)

## C=Cc1cc2cccc(C(=O)O)c2[nH]1

conformer,shape,energy above the lowest (kcal/mol)
1,C1-C2-C3-C4 180°; C8-C9-C10-O11 -180°; C9-C10-O12-H22 -180°; hydrogen bond N14-H···O11 2.16 Å,0.00
2,C1-C2-C3-C4 0°; C8-C9-C10-O11 180°; C9-C10-O12-H22 180°; hydrogen bond N14-H···O11 2.18 Å,1.48
3,C1-C2-C3-C4 180°; C8-C9-C10-O11 0°; C9-C10-O12-H22 -180°,2.12
4,C1-C2-C3-C4 0°; C8-C9-C10-O11 0°; C9-C10-O12-H22 180°,3.59
5,C1-C2-C3-C4 179°; C8-C9-C10-O11 180°; C9-C10-O12-H22 -1°; hydrogen bond N14-H···O11 2.10 Å,5.06

## C[C@@]12CCC[C@@H]1[C@@H](/C=N\O)N[C@@H]2CCc1coc(CN)n1

conformer,shape,energy above the lowest (kcal/mol)
1,C6-C7-C8-N9 -71°; C8-N9-O10-H34 -178°; N11-C12-C13-C14 62°; C12-C13-C14-C15 60°; C13-C14-C15-C16 -119°,0.00
2,C6-C7-C8-N9 141°; C8-N9-O10-H34 -5°; N11-C12-C13-C14 64°; C12-C13-C14-C15 -72°; C13-C14-C15-C16 130°; hydrogen bond O10-H···N11 1.74 Å,0.62
3,C6-C7-C8-N9 -180°; C8-N9-O10-H34 178°; N11-C12-C13-C14 67°; C12-C13-C14-C15 176°; C13-C14-C15-C16 117°,1.18
4,C6-C7-C8-N9 -75°; C8-N9-O10-H34 -178°; N11-C12-C13-C14 66°; C12-C13-C14-C15 66°; C13-C14-C15-C16 19°,1.62

## C[C@@]12CCC[C@H]1[C@@H](/C=N/O)N[C@@H]2CCc1coc(CN)n1

conformer,shape,energy above the lowest (kcal/mol)
1,C6-C7-C8-N9 124°; C8-N9-O10-H34 180°; N11-C12-C13-C14 56°; C12-C13-C14-C15 61°; C13-C14-C15-C16 -116°; hydrogen bond N11-H···N9 2.27 Å,0.00
2,C6-C7-C8-N9 -124°; C8-N9-O10-H34 -179°; N11-C12-C13-C14 60°; C12-C13-C14-C15 -68°; C13-C14-C15-C16 136°,0.47
3,C6-C7-C8-N9 124°; C8-N9-O10-H34 -180°; N11-C12-C13-C14 57°; C12-C13-C14-C15 60°; C13-C14-C15-C16 -118°; hydrogen bond N11-H···N9 2.26 Å,1.34
4,C6-C7-C8-N9 125°; C8-N9-O10-H34 -179°; N11-C12-C13-C14 59°; C12-C13-C14-C15 64°; C13-C14-C15-C16 -121°; hydrogen bond N11-H···N9 2.26 Å,1.37
5,C6-C7-C8-N9 124°; C8-N9-O10-H34 -179°; N11-C12-C13-C14 61°; C12-C13-C14-C15 178°; C13-C14-C15-C16 117°; hydrogen bond N11-H···N9 2.27 Å,1.44

## CS(=O)(=O)[C@@]1(C(=O)C/C(=N\c2nnns2)c2nnon2)CCNC1

conformer,shape,energy above the lowest (kcal/mol)
1,C1-S2-C5-C6 65°; S2-C5-C6-O7 -128°; C5-C6-C8-C9 173°; C6-C8-C9-N10 98°; C9-N10-C11-N12 -40°,0.00
2,C1-S2-C5-C6 67°; S2-C5-C6-O7 -88°; C5-C6-C8-C9 159°; C6-C8-C9-N10 -85°; C9-N10-C11-N12 39°,0.19
3,C1-S2-C5-C6 -67°; S2-C5-C6-O7 85°; C5-C6-C8-C9 170°; C6-C8-C9-N10 -92°; C9-N10-C11-N12 -67°,1.40
4,C1-S2-C5-C6 -176°; S2-C5-C6-O7 164°; C5-C6-C8-C9 -161°; C6-C8-C9-N10 91°; C9-N10-C11-N12 -42°,1.94
5,C1-S2-C5-C6 178°; S2-C5-C6-O7 -147°; C5-C6-C8-C9 168°; C6-C8-C9-N10 -98°; C9-N10-C11-N12 45°,2.80